Proton affinities (calculated, gas phase, 298.15 K, ±1.8 kJ/mol)

**CC(C)C(N)CCl**

| ion formed | atom | proton affinity (kJ/mol) |
| --- | --- | --- |
| CC(C)C([NH3+])CCl | N | 920.1 |

**CN(C)CC(O)CN**

| ion formed | atom | proton affinity (kJ/mol) |
| --- | --- | --- |
| C[NH+](C)CC(O)CN | N | 1002.0 |
| CN(C)CC(O)C[NH3+] | N | 977.9 |

**Oc1ccccc1**

| ion formed | atom | proton affinity (kJ/mol) |
| --- | --- | --- |
| [OH2+]c1ccccc1 | O | 743.2 |

**C=CC=C(C)OC**

| ion formed | atom | proton affinity (kJ/mol) |
| --- | --- | --- |
| C=CC=C(C)[OH+]C | O | 796.0 |

**OCCC1C=C1**

| ion formed | atom | proton affinity (kJ/mol) |
| --- | --- | --- |
| [OH2+]CCC1C=C1 | O | 809.3 |

**COC(=O)CSCF**

| ion formed | atom | proton affinity (kJ/mol) |
| --- | --- | --- |
| COC(=[OH+])CSCF | O | 845.3 |
| COC(=O)C[SH+]CF | S | 803.3 |
| C[OH+]C(=O)CSCF | O | 771.3 |